Calculated geometry (isolated molecules, Å, at the energy minimum)

50
C15H27N7O
C -2.8771 0.7328 4.9473
N -3.1711 0.4052 2.3359
H 1.3028 -1.2522 -3.7293
H -3.4696 1.3811 -1.1953
C -1.5810 -1.4955 0.9597
C 2.2882 0.1407 -1.3134
C 3.8370 0.3740 0.6810
H 4.8711 0.5789 0.9552
C -3.6515 1.4612 2.9883
C 3.6300 0.6436 -0.8045
N -1.5186 1.3839 -1.5188
N -3.5420 1.6855 4.2948
H -2.7032 -2.4861 2.5105
C 0.8367 -1.6445 -1.0214
H -1.2096 0.1220 -3.7933
H 0.7006 -3.1388 -2.3600
N -2.6365 1.5549 -0.6507
C -0.9819 0.0347 -1.6801
H 0.8047 -2.3786 -0.2162
H -2.6411 0.9116 0.1335
H -2.4721 -1.2047 0.4056
C 0.2794 -1.4104 -3.3728
H 3.7011 2.3023 -2.2056
H 0.3029 0.7641 -3.2141
H 3.2134 1.0217 1.3012
H -0.8275 0.5255 1.1097
H 4.7885 2.4690 -0.8262
C -2.5130 -0.4792 3.0904
C -0.4001 -0.0601 -3.0894
N 0.2519 -2.2521 -2.1767
H -0.2556 -1.9456 -4.1555
C 0.0910 -0.3357 -0.6287
H -4.1708 2.2049 2.3980
N 1.1425 0.6984 -0.6226
C 3.8037 2.1210 -1.1357
H 1.4072 0.8756 0.3385
H -2.7584 0.8621 6.0152
N -2.3375 -0.3575 4.4109
O 2.2134 -1.2755 -1.1533
H -1.8123 -0.6669 -1.5998
H -1.2581 -2.4527 0.5474
H 4.3763 0.0693 -1.3587
C -1.9488 -1.6993 2.4245
H 3.0543 2.7236 -0.6219
H 2.2109 0.3735 -2.3803
H -1.0908 -2.0286 3.0105
H -0.7767 1.9890 -1.1911
H 0.3579 -0.7249 1.4458
C -0.4763 -0.4583 0.7856
H 3.6154 -0.6632 0.9258

Structure: CC(C)[C@@H]1N[C@@]2(CCCc3ncncn3)[C@@H](NN)CCN[C@H]2O1

30
C10H10F3N5O2
F 0.0661 2.5562 3.1800
C 0.0360 -1.9315 -0.2207
H -3.0415 0.9755 -2.5687
F 0.2569 0.5705 3.9721
H -2.6515 1.3970 -0.4221
H -0.9310 1.5884 -0.8446
C 3.2679 1.6691 0.8463
F -1.0760 0.9545 2.3175
H -2.3964 -0.9391 -0.7458
N 3.3123 0.5761 0.0925
C 1.2383 1.0084 1.8754
O -2.1198 1.1931 -2.4159
H -0.7197 -2.7034 -0.0390
N -2.5296 -3.1032 -2.6471
H 0.4069 -1.8504 -2.8043
C -0.5357 -1.3926 -2.5114
H 2.2416 2.8514 2.3283
C -1.6281 -2.3781 -2.6433
C 0.1062 1.2580 2.8458
N -1.5894 -0.3306 -0.6089
H 4.0898 2.3565 0.7078
H -0.7471 -0.5558 -3.1701
C 1.3293 -0.1256 1.0560
N -0.4087 -0.8986 -1.1425
C -1.8335 1.0140 -1.0327
C 0.3726 -1.2912 1.1078
C 2.2444 1.9400 1.7512
H 0.9401 -2.3893 -0.6233
O -0.0292 -1.7079 2.1653
N 2.3290 -0.3116 0.1945

Structure: N#CCN(CC(=O)c1nnccc1C(F)(F)F)NCO

30
C13H16Si
C 0.2049 -2.6643 -2.0355
C -0.0573 2.3851 2.2866
C 0.4665 -2.1373 -0.7736
C -0.8767 0.1327 1.5986
H 0.9384 -2.7563 -0.0208
C -0.4014 -1.8917 -3.0220
H -0.5929 2.8100 4.9681
H 0.1683 -2.1937 -5.0700
H -0.7422 -3.5289 -4.3735
H -0.7617 0.9733 -1.2224
H -1.5658 -2.0345 -4.8237
H 0.4754 -3.6896 -2.2534
C 1.1119 2.1216 1.3912
Si 0.5448 2.5122 4.0727
C 1.3313 0.9474 0.7959
C -0.7461 -0.5758 -2.7069
H -0.5029 3.3567 2.0461
H 2.2081 0.8196 0.1731
C 0.4078 -0.2370 0.9043
H 1.5447 3.5942 4.1917
C -0.6522 -2.4445 -4.3964
H 1.8225 2.9278 1.2521
C -0.4861 -0.0489 -1.4496
H -1.2259 0.0407 -3.4566
C 0.1273 -0.8244 -0.4654
H -1.6647 -0.6102 1.5824
C -1.0917 1.3082 2.1930
H -2.0496 1.4986 2.6622
H 1.1579 1.2295 4.4658
H 0.9076 -1.0206 1.4860

Structure: Cc1ccc([C@H]2C=C[C@H]([SiH3])C=C2)cc1

33
C15H16ClN
C 2.2278 1.4532 -0.1280
C 2.4191 0.9993 -1.4271
C 3.3103 2.0454 0.5157
C -4.0359 -2.0587 -1.9263
H -4.6452 -1.2402 -2.3041
C -1.3393 -0.7130 1.1793
H 0.1540 0.9780 -0.1862
H -0.7727 0.6279 2.7423
H 5.3709 2.6091 0.3183
C 0.9092 1.2323 0.5546
H 3.2132 2.4348 1.5194
C 0.9912 0.1386 1.6097
Cl 0.3275 2.7635 1.3040
H -1.9815 -3.4158 -0.7785
N 4.7125 1.7159 -1.4113
H 1.6864 0.4525 2.3904
H 1.6099 0.5364 -1.9760
C -3.2093 -0.3089 -0.3066
C -2.0877 -2.4186 -0.3701
H 1.4252 -0.7378 1.1203
C -0.3621 -0.2349 2.2183
C 4.5165 2.1511 -0.1623
H -3.9820 0.3584 -0.6664
H -2.4482 1.1181 1.1058
H -0.4531 -2.6605 0.9909
H -0.1983 -1.0173 2.9609
H -4.7075 -2.8267 -1.5415
C -1.2244 -1.9914 0.6289
C 3.6684 1.1521 -2.0193
C -2.3445 0.1208 0.6971
C -3.0957 -1.5824 -0.8557
H 3.8350 0.8101 -3.0327
H -3.4897 -2.4911 -2.7638

Structure: Cc1ccc(CC[C@@H](Cl)c2ccncc2)cc1

36
C12H21NO2
O 1.1773 -0.4878 0.8437
H 3.5872 -0.2817 -1.2672
H -1.2128 -2.0112 -0.9799
C 0.0269 -0.5496 -0.0169
C -1.1267 0.0160 0.8359
H -2.2958 -0.5589 2.5440
C -0.3266 -2.0117 -0.3416
C -1.4198 -0.9201 2.0076
C 2.3866 -0.8818 0.2494
H 2.3394 -1.9510 -0.0146
H 1.5719 -1.2953 -2.2333
H 1.0389 2.0799 -0.4906
H 0.2123 1.5247 1.5523
H -0.4864 -0.0561 -2.0305
H -0.5649 -0.9163 2.6943
H -0.9157 -3.8277 0.6640
C 1.6400 -0.2476 -1.9101
H -1.1213 3.3511 -1.4530
H -2.0183 0.0282 0.2000
H 0.2541 -2.8400 1.5604
H 1.8825 0.3504 -2.7880
N 2.6735 -0.0509 -0.8999
H 3.1577 -0.7401 1.0032
H -0.9546 3.4889 0.8756
C 0.3044 0.2250 -1.3264
H -2.4668 2.6412 0.6411
C -1.3850 2.5509 0.5184
C -0.6291 -2.8075 0.9118
H 0.6772 2.1202 -2.1951
H -1.3196 1.4984 2.3810
C 0.3091 1.7554 -1.2331
H -1.8262 1.7580 -1.4433
H 0.4705 -2.5023 -0.8993
C -1.0616 2.3768 -0.9658
O -1.7188 -2.2439 1.6133
C -0.8595 1.4167 1.3926

Structure: C1CC[C@H]2CNCO[C@]23CCOC[C@H]3C1

22
C8H12O2
C 1.5641 -1.3066 -0.6928
H 1.9035 -0.9723 -4.1212
C -2.8872 1.4868 2.6328
C 2.0926 -1.4343 -3.1542
O 2.2905 -2.2700 -0.5364
C -0.5931 0.9322 1.6305
C -2.0688 1.2145 1.3997
H -0.1419 1.8949 1.8981
C 0.8819 -0.7141 0.4805
C 1.3359 -0.7022 -2.0614
H 1.7894 -2.4776 -3.2013
H -0.1138 0.8527 -0.5079
O -2.5480 1.2279 0.2892
H 1.0768 -1.2261 1.4158
H 1.6281 0.3499 -2.0207
H -2.3755 2.1932 3.2860
H -3.8641 1.8676 2.3534
H -3.0059 0.5578 3.1921
H 0.2610 -0.7054 -2.2570
H 3.1630 -1.4155 -2.9625
C 0.0855 0.3577 0.4335
H -0.4741 0.2887 2.5035

Structure: CCC(=O)/C=C/CC(C)=O